**Conformers (computed, gas phase, atoms numbered as in the SMILES, hydrogens last, ±0.004 eV)**

c1cc(Nc2ccsn2)c2ccncc2c1

| conformer | shape | relative energy (eV) |
| --- | --- | --- |
| 1 | C2-C3-N4-C5 0°; C3-N4-C5-C6 -179° | 0.000 |
| 2 | C2-C3-N4-C5 15°; C3-N4-C5-C6 40° | 0.003 |
| 3 | C2-C3-N4-C5 108°; C3-N4-C5-C6 17° | 0.025 |
| 4 | C2-C3-N4-C5 112°; C3-N4-C5-C6 -171° | 0.072 |
| 5 | C2-C3-N4-C5 -110°; C3-N4-C5-C6 -164° | 0.123 |

NNc1cccc(Cl)c1C(F)(F)F

| conformer | shape | relative energy (eV) |
| --- | --- | --- |
| 1 | H14-N1-N2-C3 42°; N1-N2-C3-C4 18°; C7-C9-C10-F11 63° | 0.000 |
| 2 | H14-N1-N2-C3 -99°; N1-N2-C3-C4 -18°; C7-C9-C10-F11 57° | 0.007 |
| 3 | H14-N1-N2-C3 25°; N1-N2-C3-C4 -124°; C7-C9-C10-F11 -159° | 0.130 |
| 4 | H14-N1-N2-C3 144°; N1-N2-C3-C4 127°; C7-C9-C10-F11 -78° | 0.182 |

NCCCO[C@@]1(NO)CNC[C@@H](N)C1

| conformer | shape | relative energy (eV) |
| --- | --- | --- |
| 1 | H15-N1-C2-C3 -168°; N1-C2-C3-C4 -71°; C2-C3-C4-O5 57°; C3-C4-O5-C6 89°; C4-O5-C6-N7 -59°; O5 on C6 axial; N7 on C6 equatorial; N13 on C12 axial; hydrogen bond O8-H···N1 1.92 Å; hydrogen bond N13-H···O5 2.11 Å | 0.000 |
| 2 | H15-N1-C2-C3 58°; N1-C2-C3-C4 -80°; C2-C3-C4-O5 60°; C3-C4-O5-C6 166°; C4-O5-C6-N7 -62°; O5 on C6 equatorial; N7 on C6 axial; N13 on C12 equatorial; hydrogen bond N1-H···O5 2.19 Å | 0.055 |
| 3 | H15-N1-C2-C3 -59°; N1-C2-C3-C4 -179°; C2-C3-C4-O5 177°; C3-C4-O5-C6 179°; C4-O5-C6-N7 50°; O5 on C6 equatorial; N7 on C6 axial; N13 on C12 equatorial | 0.154 |
| 4 | H15-N1-C2-C3 -171°; N1-C2-C3-C4 -66°; C2-C3-C4-O5 -178°; C3-C4-O5-C6 173°; C4-O5-C6-N7 52°; O5 on C6 equatorial; N7 on C6 axial; N13 on C12 equatorial; hydrogen bond N7-H···N10 2.27 Å | 0.164 |
| 5 | H15-N1-C2-C3 -176°; N1-C2-C3-C4 -179°; C2-C3-C4-O5 -64°; C3-C4-O5-C6 175°; C4-O5-C6-N7 -67°; O5 on C6 equatorial; N7 on C6 axial; N13 on C12 equatorial | 0.185 |

C#CCC[C@@H](S)CN

| conformer | shape | relative energy (eV) |
| --- | --- | --- |
| 1 | C2-C3-C4-C5 63°; C3-C4-C5-S6 65°; C4-C5-S6-H15 78°; C4-C5-C7-N8 -61°; C5-C7-N8-H18 81° | 0.000 |
| 2 | C2-C3-C4-C5 -55°; C3-C4-C5-S6 179°; C4-C5-S6-H15 48°; C4-C5-C7-N8 -59°; C5-C7-N8-H18 169° | 0.005 |
| 3 | C2-C3-C4-C5 178°; C3-C4-C5-S6 62°; C4-C5-S6-H15 57°; C4-C5-C7-N8 172°; C5-C7-N8-H18 64° | 0.018 |
| 4 | C2-C3-C4-C5 178°; C3-C4-C5-S6 62°; C4-C5-S6-H15 60°; C4-C5-C7-N8 175°; C5-C7-N8-H18 -63° | 0.021 |
| 5 | C2-C3-C4-C5 176°; C3-C4-C5-S6 61°; C4-C5-S6-H15 163°; C4-C5-C7-N8 176°; C5-C7-N8-H18 168° | 0.030 |